Acidities, computed (isolated molecules, 298.15 K, from a machine-learned potential, ±1.9 kJ/mol)

O=C(O)C(=O)CO

ion formed,atom,deprotonation enthalpy (kJ/mol)
O=C([O-])C(=O)CO,O,1368
O=C(O)C(=O)[CH-]O,C,1388

COOC1CC(S)CO1

ion formed,atom,deprotonation enthalpy (kJ/mol)
COOC1CC([S-])CO1,S,1440